Calculated tautomers (isolated molecules, 298.15 K, ±1 to 3 kJ/mol)

tautomer A: tautomer B | ΔH (A to B) (kJ/mol) | ΔG (A to B) (kJ/mol) | B at equilibrium (%)
O=C(S)Cc1ccccc1: OC(=S)Cc1ccccc1 | 17 | 19 | <1
O=C(S)Cc1ccccc1: OC(S)=Cc1ccccc1 | 60 | 60 | <1
CCC(O)C(=O)NCSC: CCC(O)C(O)=NCSC | 58 | 59 | <1
CCC(O)C(=O)NCSC: CCC(=O)C(O)NCSC | 60 | 62 | <1
CCC(O)C(=O)NCSC: CCC(O)=C(O)NCSC | 110 | 110 | <1
CCC(O)C(=O)NCSC: CC=C(O)C(O)NCSC | 110 | 108 | <1
COP(OC)OCCC(C)=O: COP(OC)OCC=C(C)O | 36 | 38 | <1
COP(OC)OCCC(C)=O: C=C(O)CCOP(OC)OC | 50 | 52 | <1
NCC=CC(=O)OCC(N)=O: N=C(O)COC(=O)C=CCN | 48 | 51 | <1
NCC=CC(=O)OCC(N)=O: NCC=CC(=O)OC=C(N)O | 100 | 102 | <1
CC(C)(C)c1cccc(NC(=O)CC(N)=O)c1: CC(C)(C)c1cccc(NC(=O)C=C(N)O)c1 | 37 | 41 | <1
CC(C)(C)c1cccc(NC(=O)CC(N)=O)c1: CC(C)(C)c1cccc(N=C(O)CC(=N)O)c1 | 105 | 107 | <1
CC(C)(C)c1cccc(NC(=O)CC(N)=O)c1: CC(C)(C)c1cccc(N=C(O)CC(N)=O)c1 | 50 | 53 | <1
CC(C)(C)c1cccc(NC(=O)CC(N)=O)c1: CC(C)(C)c1cccc(N=C(O)C=C(N)O)c1 | 84 | 88 | <1
CSc1c[nH]c2cc(S)ccc12: CSC1=CN=C2C=C(S)CC=C12 | 124 | 126 | <1
CSc1c[nH]c2cc(S)ccc12: CSC1=CN=C2CC(=S)CC=C12 | 157 | 160 | <1
CSc1c[nH]c2cc(S)ccc12: CSC1=CN=C2CC(S)=CC=C12 | 133 | 132 | <1
CSc1c[nH]c2cc(S)ccc12: CSc1c[nH]c2c1=CCC(=S)C=2 | 114 | 115 | <1
C#CC=CO: C#CCC=O | -5 | -8 | 96
NC(=O)CC(N)CBr: NC(O)=CC(N)CBr | 80 | 80 | <1
NC(=O)CC(N)CBr: N=C(O)CC(N)CBr | 54 | 53 | <1
O=C(CCF)COC(F)(F)F: OC(=COC(F)(F)F)CCF | 31 | 33 | <1
O=C(CCF)COC(F)(F)F: OC(=CCF)COC(F)(F)F | 34 | 36 | <1
Cc1cccnc1C(C)C: CC1=CC=CNC1=C(C)C | 110 | 107 | <1
NC(=O)CC=C=O: N=C(O)CC=C=O | 49 | 52 | <1
NC(=O)CC=C=O: NC(=O)CC#CO | 117 | 116 | <1
NC(=O)CC=C=O: N=C(O)CC#CO | 166 | 166 | <1
NC(=O)CC=C=O: NC(O)=CC=C=O | 82 | 85 | <1
O=C(O)c1cccc2ccc(C3CC3)cc12: OC(O)=c1cccc2ccc(=C3CC3)cc12 | 254 | 251 | <1
O=C(O)c1cccc2ccc(C3CC3)cc12: O=C(O)C1C=CC=c2ccc(=C3CC3)cc21 | 208 | 203 | <1